Bonds broken and formed, computed (gas phase, 298.15 K, bond dissociation enthalpies in kcal/mol, ±0.6 kcal/mol):

O=C(CC1CCC1)c1ccncc1 + hydrogen sulfide, S → O=C(CS)c1ccncc1 + cyclobutane, C1CCC1; broken C-C in O=C(CC1CCC1)c1ccncc1 85.2, S-H in hydrogen sulfide, S 90.9; formed C-S in O=C(CS)c1ccncc1 67.7, C-H in cyclobutane, C1CCC1 99.8; ΔH 176.1 - 167.5 = 8.6 kcal/mol